Relaxed molecules, calculated positions (Å). Atoms in no particular order

20
C6H9NO4
C 0.038 0.038 0.921
H 1.439 1.962 3.395
O -0.496 -0.832 1.575
H 0.927 -0.786 3.328
O 0.419 0.890 -1.287
H 1.858 1.081 1.096
C -1.205 -1.386 -2.362
H -1.201 -1.641 -0.329
H 0.446 2.098 1.128
H 0.377 -0.490 -3.482
C 0.848 1.154 1.504
C -0.101 0.028 -0.614
H -0.148 1.193 3.410
H -1.082 -0.948 -4.411
N -0.848 -1.027 -1.052
O -1.890 -2.370 -2.512
O 1.510 -0.046 3.514
H -1.055 0.497 -3.358
C 0.871 1.114 3.021
C -0.711 -0.527 -3.483

SMILES: CC(=O)NC(=O)C(=O)CCO


21
C5H11BrNO2P
C 0.308 2.021 2.113
O 0.663 1.700 -0.603
H -0.311 0.393 -1.749
H 2.616 0.192 1.130
O -1.525 -2.113 -0.304
H -0.610 -0.918 -3.746
H 0.081 1.441 3.006
C -1.187 -0.964 -0.503
H -1.285 -2.236 -2.720
C 1.642 -0.286 1.037
H 1.679 -0.996 0.211
H 1.402 -0.815 1.959
H -1.934 0.833 0.400
H 1.261 2.530 2.244
H -0.468 2.767 1.954
C -1.168 0.080 0.597
Br 1.201 -2.267 -2.706
H -1.394 -0.420 1.536
N -0.798 -0.499 -1.732
C -0.587 -1.412 -2.785
P 0.414 0.968 0.663

SMILES: CP(C)(=O)CC(=O)NCBr


26
C8H14O4
H 2.389 1.478 3.371
C -0.068 -2.507 -1.134
H -1.025 -2.698 -0.636
H 1.375 1.879 0.915
O -0.013 0.439 -0.564
C -0.906 -0.122 -1.563
O 0.436 -0.654 2.193
C 0.758 0.494 2.399
H 0.067 2.475 1.947
C 1.499 0.910 3.639
O -1.758 1.415 0.480
H -0.834 -1.703 -2.957
H 0.675 -1.697 0.475
H -1.645 1.807 -2.168
H 0.864 1.566 4.235
C 0.442 1.606 1.411
C -0.224 -1.355 -2.118
H -0.256 1.221 -3.108
O 0.966 -2.328 -0.190
C -0.583 1.164 0.401
H 1.771 0.033 4.217
H 0.192 -3.408 -1.690
H -1.830 -0.394 -1.052
C -1.183 0.929 -2.617
H -1.862 0.529 -3.368
H 0.755 -1.083 -2.516

SMILES: CC(=O)CC(=O)O[C@@H](C)CCO


27
C13H10N2O2
C 1.604 -2.170 -0.345
C -0.396 1.905 -1.032
H -0.226 -3.329 2.846
O -1.922 3.510 -0.148
H 0.924 -5.436 2.572
H 2.117 -1.848 -1.239
H -1.148 1.027 0.887
C 0.280 -0.069 -0.377
N 1.638 -5.016 2.002
H 2.078 -5.687 1.396
H -3.114 5.148 0.265
C 1.273 -3.823 1.387
H -0.804 -1.180 1.818
N 0.438 1.500 -1.964
C 0.287 -3.007 1.950
C -1.836 5.233 -1.566
C -1.037 3.199 -1.137
C -2.397 4.752 -0.429
C 0.620 -1.353 0.216
H -0.318 4.231 -2.904
C -0.033 -1.792 1.370
H -2.032 6.190 -2.016
C -0.541 0.948 0.005
C 1.926 -3.387 0.232
C -0.945 4.219 -2.031
O 0.868 0.244 -1.549
H 2.695 -4.006 -0.211

SMILES: Nc1ccc(-c2cc(-c3ccco3)no2)cc1


21
C7H11NO2
H 1.013 -0.489 0.773
H 3.276 -0.583 -0.673
N -2.997 0.552 0.504
H -1.147 0.526 -1.193
O -3.773 0.505 1.450
H 2.970 -0.038 -2.332
C 1.243 -1.085 -1.305
O -3.306 0.900 -0.625
H -1.591 0.589 2.874
C 2.516 -0.214 -1.360
H -0.311 -0.506 2.334
C 0.695 -0.136 -0.205
C -1.599 0.157 0.786
H 0.657 -0.984 -2.219
H 1.339 -2.138 -1.054
C -1.354 -0.233 2.202
C 1.696 0.929 -0.726
H 1.228 1.547 -1.492
C -0.747 0.202 -0.239
H 2.173 1.570 0.010
H -1.980 -1.075 2.487

SMILES: C/C(=C\C1CCC1)[N+](=O)[O-]


26
C10H10FNO3S
C -1.257 -1.892 -0.955
H 1.375 2.954 -0.159
O -2.107 -2.604 -0.505
O -0.175 -1.420 -0.294
C 1.702 2.174 0.512
C 1.429 -0.011 1.506
H 2.878 -0.525 3.007
C 0.739 -1.287 1.728
C 0.999 0.981 0.615
F 3.514 3.507 1.177
S -2.158 0.260 -2.444
H 0.112 0.848 0.018
C 3.280 1.406 2.185
H 0.911 -1.764 2.688
C -3.742 -0.307 -1.826
H 4.159 1.596 2.782
H -4.395 0.561 -1.851
H -4.126 -1.088 -2.479
C 2.558 0.226 2.298
H -1.758 -2.020 -3.026
H -0.258 -1.098 -2.695
C 2.833 2.358 1.288
N -0.038 -1.996 0.998
O -1.585 1.147 -1.405
C -1.263 -1.326 -2.349
H -3.629 -0.676 -0.810

SMILES: C[S@@](=O)CC(=O)O/N=C\c1ccc(F)cc1


24
C11H10O2S
H -2.800 3.475 -3.441
C 0.582 -1.581 0.320
H 2.357 -0.681 -0.393
H 3.094 -3.991 3.360
C 1.435 -0.354 0.094
H 1.482 -4.671 3.613
C 2.211 -4.381 2.859
C -1.472 2.345 -2.082
C -0.429 1.314 0.031
C -1.401 2.111 -0.729
H 2.493 -5.270 2.300
C 1.141 -2.577 1.215
H -0.772 1.935 -2.794
O -0.524 1.198 1.237
C -3.294 3.549 -1.336
C -2.563 3.175 -2.433
C 0.713 0.683 -0.740
C 1.640 -3.385 1.962
O -0.490 -1.739 -0.224
H -4.173 4.172 -1.315
S -2.670 2.906 0.113
H 0.327 0.238 -1.655
H 1.715 0.046 1.068
H 1.398 1.484 -1.028

SMILES: CC#CC(=O)CCC(=O)c1cccs1


20
C10H10
H 0.860 0.303 2.639
C 0.930 2.392 -0.860
H 1.066 -1.495 2.823
C 0.958 3.341 -1.606
C 0.136 0.211 -0.081
C -0.597 -1.183 -1.979
H -1.539 0.007 2.072
H -1.385 -1.800 2.276
H 0.322 -1.866 0.488
C 0.921 1.294 0.048
H -0.734 0.908 -1.910
C 0.547 -0.684 2.335
H 0.983 4.170 -2.269
C 0.128 -0.889 0.912
C -0.396 -2.206 -2.582
H 1.598 1.359 0.889
H -0.221 -3.103 -3.123
C -0.909 -0.869 2.010
C -0.823 0.058 -1.236
H -1.844 0.050 -0.846

SMILES: C#C/C=C(\CC#C)C1CC1